Effects of one substituent (calculated, gas phase, 298.15 K, ±2 kJ/mol)

**Addition of methanol to the carbonyl group with CO**

substituent	molecule	product	reaction enthalpy (kJ/mol)
mercapto	O=NOCC(=O)CS	COC(O)(CS)CON=O	-61
amino	NCC(=O)CON=O	COC(O)(CN)CON=O	-61
bromo	O=NOCC(=O)CBr	COC(O)(CBr)CON=O	-54
fluoro	O=NOCC(=O)CF	COC(O)(CF)CON=O	-52
phenyl	O=NOCC(=O)Cc1ccccc1	COC(O)(CON=O)Cc1ccccc1	-46
dimethylamino	CN(C)CC(=O)CON=O	COC(O)(CON=O)CN(C)C	-45
H	CC(=O)CON=O	COC(C)(O)CON=O	-44

**Bond dissociation enthalpy**

substituent	molecule	product	bond dissociation enthalpy (kJ/mol)
trimethylsilyl	C[Si](C)(C)C(O)CCc1ccccc1	C[Si](C)(C)[CH]CCc1ccccc1 + [OH]	366
methylthio	CSC(O)CCc1ccccc1	CS[CH]CCc1ccccc1 + [OH]	379
amino	NC(O)CCc1ccccc1	N[CH]CCc1ccccc1 + [OH]	395
H	OCCCc1ccccc1	[OH] + [CH2]CCc1ccccc1	395
ethyl	CCC(O)CCc1ccccc1	CC[CH]CCc1ccccc1 + [OH]	401
cyanomethyl	N#CCC(O)CCc1ccccc1	N#CC[CH]CCc1ccccc1 + [OH]	402
methyl	CC(O)CCc1ccccc1	C[CH]CCc1ccccc1 + [OH]	403
chloromethyl	OC(CCl)CCc1ccccc1	[OH] + ClC[CH]CCc1ccccc1	404
fluoromethyl	OC(CF)CCc1ccccc1	[OH] + FC[CH]CCc1ccccc1	407
methoxy	COC(O)CCc1ccccc1	CO[CH]CCc1ccccc1 + [OH]	416
hydroxy	OC(O)CCc1ccccc1	[OH] + O[CH]CCc1ccccc1	417

substituent	molecule	product	bond dissociation enthalpy (kJ/mol)
dimethylamino	COc1ccc2nc(N(C)C)[nH]c2c1	COc1[c]c2[nH]c(N(C)C)nc2cc1 + [H]	474
isopropyl	COc1ccc2nc(C(C)C)[nH]c2c1	COc1[c]c2[nH]c(C(C)C)nc2cc1 + [H]	475
ethyl	CCc1nc2ccc(OC)cc2[nH]1	CCc1nc2ccc(OC)[c]c2[nH]1 + [H]	475
tert-butyl	COc1ccc2nc(C(C)(C)C)[nH]c2c1	COc1[c]c2[nH]c(C(C)(C)C)nc2cc1 + [H]	475
cyclopropyl	COc1ccc2nc(C3CC3)[nH]c2c1	COc1[c]c2[nH]c(C3CC3)nc2cc1 + [H]	475
methyl	COc1ccc2nc(C)[nH]c2c1	COc1[c]c2[nH]c(C)nc2cc1 + [H]	475
amino	COc1ccc2nc(N)[nH]c2c1	COc1[c]c2[nH]c(N)nc2cc1 + [H]	475
aminomethyl	COc1ccc2nc(CN)[nH]c2c1	COc1[c]c2[nH]c(CN)nc2cc1 + [H]	475
benzyl	COc1ccc2nc(Cc3ccccc3)[nH]c2c1	COc1[c]c2[nH]c(Cc3ccccc3)nc2cc1 + [H]	475
H	COc1ccc2nc[nH]c2c1	COc1[c]c2[nH]cnc2cc1 + [H]	475
phenyl	COc1ccc2nc(-c3ccccc3)[nH]c2c1	COc1[c]c2[nH]c(-c3ccccc3)nc2cc1 + [H]	475
vinyl	C=Cc1nc2ccc(OC)cc2[nH]1	C=Cc1nc2ccc(OC)[c]c2[nH]1 + [H]	475
methoxy	COc1ccc2nc(OC)[nH]c2c1	COc1[c]c2[nH]c(OC)nc2cc1 + [H]	476
hydroxymethyl	COc1ccc2nc(CO)[nH]c2c1	COc1[c]c2[nH]c(CO)nc2cc1 + [H]	476
methylthio	COc1ccc2nc(SC)[nH]c2c1	COc1[c]c2[nH]c(SC)nc2cc1 + [H]	476
hydroxy	COc1ccc2nc(O)[nH]c2c1	COc1[c]c2[nH]c(O)nc2cc1 + [H]	476
mercapto	COc1ccc2nc(S)[nH]c2c1	COc1[c]c2[nH]c(S)nc2cc1 + [H]	476
ethynyl	C#Cc1nc2ccc(OC)cc2[nH]1	C#Cc1nc2ccc(OC)[c]c2[nH]1 + [H]	476
acetamido	COc1ccc2nc(NC(C)=O)[nH]c2c1	COc1[c]c2[nH]c(NC(C)=O)nc2cc1 + [H]	477
acetoxy	COc1ccc2nc(OC(C)=O)[nH]c2c1	COc1[c]c2[nH]c(OC(C)=O)nc2cc1 + [H]	477
chloro	COc1ccc2nc(Cl)[nH]c2c1	COc1[c]c2[nH]c(Cl)nc2cc1 + [H]	477
fluoro	COc1ccc2nc(F)[nH]c2c1	COc1[c]c2[nH]c(F)nc2cc1 + [H]	477
bromo	COc1ccc2nc(Br)[nH]c2c1	COc1[c]c2[nH]c(Br)nc2cc1 + [H]	477
methoxycarbonyl	COC(=O)c1nc2ccc(OC)cc2[nH]1	COC(=O)c1nc2ccc(OC)[c]c2[nH]1 + [H]	477
acetyl	COc1ccc2nc(C(C)=O)[nH]c2c1	COc1[c]c2[nH]c(C(C)=O)nc2cc1 + [H]	477
carbamoyl	COc1ccc2nc(C(N)=O)[nH]c2c1	COc1[c]c2[nH]c(C(N)=O)nc2cc1 + [H]	477
trifluoromethyl	COc1ccc2nc(C(F)(F)F)[nH]c2c1	COc1[c]c2[nH]c(C(F)(F)F)nc2cc1 + [H]	478
formyl	COc1ccc2nc(C=O)[nH]c2c1	COc1[c]c2[nH]c(C=O)nc2cc1 + [H]	478
cyano	COc1ccc2nc(C#N)[nH]c2c1	COc1[c]c2[nH]c(C#N)nc2cc1 + [H]	478
methylsulfonyl	COc1ccc2nc(S(C)(=O)=O)[nH]c2c1	COc1[c]c2[nH]c(S(C)(=O)=O)nc2cc1 + [H]	478
carboxy	COc1ccc2nc(C(=O)O)[nH]c2c1	COc1[c]c2[nH]c(C(=O)O)nc2cc1 + [H]	479
nitro	COc1ccc2nc([N+](=O)[O-])[nH]c2c1	COc1[c]c2[nH]c([N+](=O)[O-])nc2cc1 + [H]	479